Reaction enthalpies from bond strengths, computed (isolated molecules, 298.15 K, bond dissociation enthalpies in kcal/mol, machine-learned potential, ±0.5 kcal/mol)

COC(=O)CC(=O)C[N+](=O)[O-] + S → O=[N+]([O-])CS + COC(=O)CC=O
Broken: C-C in COC(=O)CC(=O)C[N+](=O)[O-] 81.5, S-H in S 90.9
Formed: C-S in O=[N+]([O-])CS 72.1, C-H in COC(=O)CC=O 89.9
ΔH = 172.4 - 162.0 = 10.4 kcal/mol